Reaction thermochemistry (calculated, isolated molecules, 298.15 K, ±0.5 kcal/mol)

| reaction | ΔH (kcal/mol) |
| --- | --- |
| CCNCCN + chlorine (ClCl) ⇌ CC(Cl)NCCN + hydrogen chloride (Cl) | -36.1 |
| CCNCCN + methane (C) ⇌ CCNCC + methylamine (CN) | 5.5 |
| COC[SiH3] + chlorine (ClCl) ⇌ COC([SiH3])Cl + hydrogen chloride (Cl) | -32.7 |
| COC[SiH3] + chlorine (ClCl) ⇌ [SiH3]COCCl + hydrogen chloride (Cl) | -32.4 |
| CCNC(=O)NC=O + water (O) ⇌ CCNC(N)=O + formic acid (O=CO) | 4.3 |
| CCNC(=O)NC=O + chlorine (ClCl) ⇌ CC(Cl)NC(=O)NC=O + hydrogen chloride (Cl) | -31.3 |